## Effects of one substituent (computed, gas phase, 298.15 K, machine-learned potential, ±0.6 kcal/mol)

### Bond dissociation enthalpy

{"substituent": "tert-butyl", "molecule": "CC(C)(C)N1CCOC(N)C1", "product": "CC(C)(C)N1C[CH]OC(N)C1 + [H]", "bond_dissociation_enthalpy_kcal_per_mol": 96.4}
{"substituent": "cyclopropyl", "molecule": "NC1CN(C2CC2)CCO1", "product": "NC1CN(C2CC2)C[CH]O1 + [H]", "bond_dissociation_enthalpy_kcal_per_mol": 96.7}
{"substituent": "H", "molecule": "NC1CNCCO1", "product": "NC1CNC[CH]O1 + [H]", "bond_dissociation_enthalpy_kcal_per_mol": 96.9}
{"substituent": "ethyl", "molecule": "CCN1CCOC(N)C1", "product": "CCN1C[CH]OC(N)C1 + [H]", "bond_dissociation_enthalpy_kcal_per_mol": 96.9}
{"substituent": "hydroxymethyl", "molecule": "NC1CN(CO)CCO1", "product": "NC1CN(CO)C[CH]O1 + [H]", "bond_dissociation_enthalpy_kcal_per_mol": 96.9}
{"substituent": "hydroxy", "molecule": "NC1CN(O)CCO1", "product": "NC1CN(O)C[CH]O1 + [H]", "bond_dissociation_enthalpy_kcal_per_mol": 96.9}
{"substituent": "aminomethyl", "molecule": "NCN1CCOC(N)C1", "product": "NCN1C[CH]OC(N)C1 + [H]", "bond_dissociation_enthalpy_kcal_per_mol": 96.9}
{"substituent": "isopropyl", "molecule": "CC(C)N1CCOC(N)C1", "product": "CC(C)N1C[CH]OC(N)C1 + [H]", "bond_dissociation_enthalpy_kcal_per_mol": 97.0}
{"substituent": "methyl", "molecule": "CN1CCOC(N)C1", "product": "CN1C[CH]OC(N)C1 + [H]", "bond_dissociation_enthalpy_kcal_per_mol": 97.0}
{"substituent": "benzyl", "molecule": "NC1CN(Cc2ccccc2)CCO1", "product": "NC1CN(Cc2ccccc2)C[CH]O1 + [H]", "bond_dissociation_enthalpy_kcal_per_mol": 97.0}
{"substituent": "methoxy", "molecule": "CON1CCOC(N)C1", "product": "CON1C[CH]OC(N)C1 + [H]", "bond_dissociation_enthalpy_kcal_per_mol": 97.0}
{"substituent": "vinyl", "molecule": "C=CN1CCOC(N)C1", "product": "C=CN1C[CH]OC(N)C1 + [H]", "bond_dissociation_enthalpy_kcal_per_mol": 97.0}
{"substituent": "acetamido", "molecule": "CC(=O)NN1CCOC(N)C1", "product": "CC(=O)NN1C[CH]OC(N)C1 + [H]", "bond_dissociation_enthalpy_kcal_per_mol": 97.0}
{"substituent": "bromo", "molecule": "NC1CN(Br)CCO1", "product": "NC1CN(Br)C[CH]O1 + [H]", "bond_dissociation_enthalpy_kcal_per_mol": 97.1}
{"substituent": "chloro", "molecule": "NC1CN(Cl)CCO1", "product": "NC1CN(Cl)C[CH]O1 + [H]", "bond_dissociation_enthalpy_kcal_per_mol": 97.1}
{"substituent": "phenyl", "molecule": "NC1CN(c2ccccc2)CCO1", "product": "NC1CN(c2ccccc2)C[CH]O1 + [H]", "bond_dissociation_enthalpy_kcal_per_mol": 97.1}
{"substituent": "carbamoyl", "molecule": "NC(=O)N1CCOC(N)C1", "product": "NC(=O)N1C[CH]OC(N)C1 + [H]", "bond_dissociation_enthalpy_kcal_per_mol": 97.1}
{"substituent": "amino", "molecule": "NC1CN(N)CCO1", "product": "NC1CN(N)C[CH]O1 + [H]", "bond_dissociation_enthalpy_kcal_per_mol": 97.1}
{"substituent": "fluoro", "molecule": "NC1CN(F)CCO1", "product": "NC1CN(F)C[CH]O1 + [H]", "bond_dissociation_enthalpy_kcal_per_mol": 97.1}
{"substituent": "dimethylamino", "molecule": "CN(C)N1CCOC(N)C1", "product": "CN(C)N1C[CH]OC(N)C1 + [H]", "bond_dissociation_enthalpy_kcal_per_mol": 97.2}
{"substituent": "carboxy", "molecule": "NC1CN(C(=O)O)CCO1", "product": "NC1CN(C(=O)O)C[CH]O1 + [H]", "bond_dissociation_enthalpy_kcal_per_mol": 97.2}
{"substituent": "acetoxy", "molecule": "CC(=O)ON1CCOC(N)C1", "product": "CC(=O)ON1C[CH]OC(N)C1 + [H]", "bond_dissociation_enthalpy_kcal_per_mol": 97.4}
{"substituent": "methoxycarbonyl", "molecule": "COC(=O)N1CCOC(N)C1", "product": "COC(=O)N1C[CH]OC(N)C1 + [H]", "bond_dissociation_enthalpy_kcal_per_mol": 97.4}
{"substituent": "nitro", "molecule": "NC1CN([N+](=O)[O-])CCO1", "product": "NC1CN([N+](=O)[O-])C[CH]O1 + [H]", "bond_dissociation_enthalpy_kcal_per_mol": 97.4}
{"substituent": "acetyl", "molecule": "CC(=O)N1CCOC(N)C1", "product": "CC(=O)N1C[CH]OC(N)C1 + [H]", "bond_dissociation_enthalpy_kcal_per_mol": 97.5}
{"substituent": "trifluoromethyl", "molecule": "NC1CN(C(F)(F)F)CCO1", "product": "NC1CN(C(F)(F)F)C[CH]O1 + [H]", "bond_dissociation_enthalpy_kcal_per_mol": 97.5}
{"substituent": "formyl", "molecule": "NC1CN(C=O)CCO1", "product": "NC1CN(C=O)C[CH]O1 + [H]", "bond_dissociation_enthalpy_kcal_per_mol": 97.7}
{"substituent": "methylsulfonyl", "molecule": "CS(=O)(=O)N1CCOC(N)C1", "product": "CS(=O)(=O)N1C[CH]OC(N)C1 + [H]", "bond_dissociation_enthalpy_kcal_per_mol": 97.7}
{"substituent": "cyano", "molecule": "N#CN1CCOC(N)C1", "product": "N#CN1C[CH]OC(N)C1 + [H]", "bond_dissociation_enthalpy_kcal_per_mol": 97.8}
{"substituent": "ethynyl", "molecule": "C#CN1CCOC(N)C1", "product": "C#CN1C[CH]OC(N)C1 + [H]", "bond_dissociation_enthalpy_kcal_per_mol": 98.0}
{"substituent": "methylthio", "molecule": "CSN1CCOC(N)C1", "product": "CSN1C[CH]OC(N)C1 + [H]", "bond_dissociation_enthalpy_kcal_per_mol": 98.2}
{"substituent": "mercapto", "molecule": "NC1CN(S)CCO1", "product": "NC1CN(S)C[CH]O1 + [H]", "bond_dissociation_enthalpy_kcal_per_mol": 99.7}

### Deprotonation enthalpy

{"substituent": "carboxy", "molecule": "CC(C)(C)CC(=O)SCC(=O)O", "product": "CC(C)(C)[CH-]C(=O)SCC(=O)O", "deprotonation_enthalpy_kcal_per_mol": 337.9}
{"substituent": "methylsulfinyl", "molecule": "CS(=O)CSC(=O)CC(C)(C)C", "product": "CS(=O)CSC(=O)[CH-]C(C)(C)C", "deprotonation_enthalpy_kcal_per_mol": 344.9}
{"substituent": "difluoromethyl", "molecule": "CC(C)(C)CC(=O)SCC(F)F", "product": "CC(C)(C)[CH-]C(=O)SCC(F)F", "deprotonation_enthalpy_kcal_per_mol": 351.1}
{"substituent": "4-methoxyphenyl", "molecule": "COc1ccc(CSC(=O)CC(C)(C)C)cc1", "product": "COc1ccc(CSC(=O)[CH-]C(C)(C)C)cc1", "deprotonation_enthalpy_kcal_per_mol": 355.8}
{"substituent": "4-methylphenyl", "molecule": "Cc1ccc(CSC(=O)CC(C)(C)C)cc1", "product": "Cc1ccc(CSC(=O)[CH-]C(C)(C)C)cc1", "deprotonation_enthalpy_kcal_per_mol": 355.9}
{"substituent": "methyl", "molecule": "CCSC(=O)CC(C)(C)C", "product": "CCSC(=O)[CH-]C(C)(C)C", "deprotonation_enthalpy_kcal_per_mol": 359.2}
{"substituent": "H", "molecule": "CSC(=O)CC(C)(C)C", "product": "CSC(=O)[CH-]C(C)(C)C", "deprotonation_enthalpy_kcal_per_mol": 359.9}

### Proton affinity

{"substituent": "methylsulfonyl", "molecule": "CC(=O)Nc1cc(S(C)(=O)=O)n[nH]1", "product": "CC(=O)Nc1cc(S(C)(=O)=O)[nH+][nH]1", "proton_affinity_kcal_per_mol": 215.3}
{"substituent": "formyl", "molecule": "CC(=O)Nc1cc(C=O)n[nH]1", "product": "CC(=O)Nc1cc(C=O)[nH+][nH]1", "proton_affinity_kcal_per_mol": 216.4}
{"substituent": "carbamoyl", "molecule": "CC(=O)Nc1cc(C(N)=O)n[nH]1", "product": "CC(=O)Nc1cc(C(N)=O)[nH+][nH]1", "proton_affinity_kcal_per_mol": 219.3}
{"substituent": "methoxycarbonyl", "molecule": "COC(=O)c1cc(NC(C)=O)[nH]n1", "product": "COC(=O)c1cc(NC(C)=O)[nH][nH+]1", "proton_affinity_kcal_per_mol": 223.2}
{"substituent": "methylthio", "molecule": "CSc1cc(NC(C)=O)[nH]n1", "product": "CSc1cc(NC(C)=O)[nH][nH+]1", "proton_affinity_kcal_per_mol": 225.7}
{"substituent": "methoxy", "molecule": "COc1cc(NC(C)=O)[nH]n1", "product": "COc1cc(NC(C)=O)[nH][nH+]1", "proton_affinity_kcal_per_mol": 226.2}
{"substituent": "acetoxy", "molecule": "CC(=O)Nc1cc(OC(C)=O)n[nH]1", "product": "CC(=O)Nc1cc(OC(C)=O)[nH+][nH]1", "proton_affinity_kcal_per_mol": 227.0}
{"substituent": "phenyl", "molecule": "CC(=O)Nc1cc(-c2ccccc2)n[nH]1", "product": "CC(=O)Nc1cc(-c2ccccc2)[nH+][nH]1", "proton_affinity_kcal_per_mol": 228.2}
{"substituent": "ethyl", "molecule": "CCc1cc(NC(C)=O)[nH]n1", "product": "CCc1cc(NC(C)=O)[nH][nH+]1", "proton_affinity_kcal_per_mol": 228.4}
{"substituent": "hydroxymethyl", "molecule": "CC(=O)Nc1cc(CO)n[nH]1", "product": "CC(=O)Nc1cc(CO)[nH+][nH]1", "proton_affinity_kcal_per_mol": 228.5}
{"substituent": "isopropyl", "molecule": "CC(=O)Nc1cc(C(C)C)n[nH]1", "product": "CC(=O)Nc1cc(C(C)C)[nH+][nH]1", "proton_affinity_kcal_per_mol": 229.0}
{"substituent": "cyclopropyl", "molecule": "CC(=O)Nc1cc(C2CC2)n[nH]1", "product": "CC(=O)Nc1cc(C2CC2)[nH+][nH]1", "proton_affinity_kcal_per_mol": 229.3}
{"substituent": "benzyl", "molecule": "CC(=O)Nc1cc(Cc2ccccc2)n[nH]1", "product": "CC(=O)Nc1cc(Cc2ccccc2)[nH+][nH]1", "proton_affinity_kcal_per_mol": 231.4}
{"substituent": "aminomethyl", "molecule": "CC(=O)Nc1cc(CN)n[nH]1", "product": "CC(=O)Nc1cc(CN)[nH+][nH]1", "proton_affinity_kcal_per_mol": 232.5}
{"substituent": "dimethylamino", "molecule": "CC(=O)Nc1cc(N(C)C)n[nH]1", "product": "CC(=O)Nc1cc(N(C)C)[nH+][nH]1", "proton_affinity_kcal_per_mol": 233.8}